Geometry and vibrations (calculated, isolated molecules, Å, at the energy minimum):

CN[C@H]1CCNC[C@H]1NC(=O)N(CCO)c1ncns1, C11H20N6O2S

40
C11H20N6O2S
C -3.5100 -0.5013 -0.8390
H 2.5735 0.6959 2.1515
C -1.4374 -0.7943 -2.1001
H -5.0465 -1.7261 -0.0098
H 3.0507 3.2518 -0.5465
H 0.4143 -0.0595 -0.6747
C 0.5112 2.3038 1.3986
N 1.1593 2.9449 0.2670
H 1.0944 -1.1812 -3.9928
C -3.9584 -1.7176 -0.0517
H 2.1808 -1.5657 2.9917
C 0.6483 0.7864 1.2912
O -2.0947 0.4755 1.1551
N -2.0522 -0.4105 -0.9411
H 3.2672 -1.2016 0.7485
C 2.5926 2.6963 0.2705
S -2.2866 -1.4648 -3.4575
C 0.0855 -1.1733 -3.6091
H -3.5745 -1.6514 0.9666
H -3.8680 0.4017 -0.3506
H -0.5461 2.5597 1.4083
H 2.4394 0.8986 -0.8870
H 0.7253 -1.8593 2.0285
C 2.1290 0.4065 1.1839
N -0.0734 0.2518 0.1562
C 1.8143 -1.8682 2.0018
N -0.1473 -0.7133 -2.3480
O -3.5729 -2.9310 -0.6755
C -1.4040 0.1464 0.2021
H 3.0684 3.0244 1.2088
C 2.8242 1.2054 0.0875
H -3.9187 -0.5381 -1.8485
H -2.6387 -3.0711 -0.5107
H 0.2192 0.3538 2.1964
H 0.9475 2.6107 2.3627
H 0.9694 3.9365 0.2735
N -0.9002 -1.6019 -4.3513
N 2.2894 -1.0138 0.9246
H 2.1315 -2.8911 1.8129
H 3.8943 0.9849 0.1060

Frequencies (harmonic, cm-1): 13, 27, 45, 56, 66, 77, 95, 101, 126, 144, 177, 206, 226, 239, 246, 259, 266, 292, 333, 347, 390, 408, 418, 432, 462, 482, 512, 553, 564, 575, 600, 665, 674, 685, 756, 770, 774, 784, 812, 852, 879, 891, 903, 917, 926, 938, 965, 984, 999, 1043, 1059, 1080, 1082, 1101, 1127, 1131, 1157, 1172, 1182, 1195, 1202, 1207, 1220, 1242, 1266, 1274, 1296, 1302, 1312, 1327, 1340, 1353, 1364, 1376, 1391, 1399, 1406, 1410, 1414, 1428, 1461, 1479, 1483, 1490, 1495, 1502, 1504, 1509, 1512, 1514, 1526, 1552, 1596, 1745, 2915, 2930, 2937, 2970, 3034, 3058, 3065, 3069, 3080, 3084, 3091, 3112, 3117, 3127, 3135, 3226, 3489, 3531, 3552, 3846
Zero-point energy: 210.9 kcal/mol
Entropy at 298.15 K (vibrations below 60 cm^-1 counted as 60): 609.3 J/(mol K)
Rotational constants (GHz): 0.460, 0.207, 0.185

CN[C@H]1CCNC[C@@H]1NC(=O)N(CCO)c1ncns1, C11H20N6O2S

40
C11H20N6O2S
H -2.5565 0.8160 2.8815
N -1.7908 1.8207 0.3469
H -1.1243 -0.6823 1.3618
H -1.3036 1.1842 4.9555
C 0.7853 -1.1127 -0.3852
C -1.7328 1.5308 2.8687
N 0.3668 0.0892 0.0957
H 0.6854 -0.2116 -4.0343
S 1.5274 -3.8492 -1.5181
C 1.8695 0.1347 -2.2879
H 1.9995 0.9038 -1.5295
H -3.7182 1.0737 0.9582
H 1.0211 -1.1474 2.4314
N -0.2186 -0.1307 3.7622
N 2.3179 -2.3374 -3.3955
N 1.4370 -1.0868 -1.6160
H 1.3648 0.5951 2.5222
H 0.0042 1.9674 4.0559
C -0.3591 0.0988 1.3569
C 2.5233 -3.6527 -3.7000
C -1.0041 1.4721 1.5257
N 2.1730 -4.5862 -2.8573
H -2.1484 2.5308 3.0127
H -3.4970 1.4100 -0.7639
H -0.1841 2.1990 1.5582
C 1.7651 -2.2868 -2.2045
H -2.7395 -0.0018 -0.0465
C 0.8924 0.6028 -3.3394
O 0.6473 -2.1737 0.2079
O -0.2836 1.0179 -2.6563
H 2.8287 -0.0717 -2.7561
H 1.3369 1.4361 -3.8900
H 0.0134 0.7534 -0.5866
H 0.3433 -0.4295 4.5460
C -0.7761 1.1909 4.0023
C -3.0017 1.0400 0.1314
H -2.0192 2.8043 0.3819
H -0.9868 1.1659 -3.2891
C 0.5676 -0.1652 2.5392
H 2.9745 -3.9119 -4.6461

Frequencies (harmonic, cm-1): 17, 34, 56, 57, 67, 89, 107, 117, 130, 147, 162, 192, 213, 231, 234, 252, 278, 315, 345, 364, 375, 401, 414, 436, 443, 471, 497, 562, 574, 594, 624, 654, 667, 703, 753, 764, 776, 789, 807, 848, 885, 893, 908, 920, 926, 953, 975, 1003, 1018, 1030, 1092, 1101, 1109, 1110, 1121, 1146, 1153, 1172, 1184, 1192, 1199, 1211, 1220, 1246, 1265, 1265, 1296, 1304, 1313, 1322, 1330, 1334, 1355, 1371, 1376, 1395, 1410, 1423, 1428, 1453, 1462, 1472, 1481, 1486, 1490, 1500, 1505, 1508, 1517, 1525, 1531, 1534, 1549, 1726, 2930, 2936, 3002, 3006, 3026, 3038, 3045, 3080, 3085, 3086, 3094, 3096, 3122, 3123, 3143, 3219, 3485, 3542, 3553, 3869
Zero-point energy: 211.2 kcal/mol
Entropy at 298.15 K (vibrations below 60 cm^-1 counted as 60): 607.2 J/(mol K)
Rotational constants (GHz): 0.573, 0.179, 0.150

CN[C@H]1CCNc2ncncc2[C@H]1B(O)O, C9H15BN4O2

31
C9H15BN4O2
N 1.9406 -1.2216 -3.2611
H -0.0794 -1.5061 -2.9763
H -2.7587 1.8276 2.0736
H 1.7192 2.1027 1.6576
N 3.1404 -0.2460 -1.4524
C 3.0465 -0.8019 -2.6579
H -1.0481 1.3340 -0.6358
C -0.4595 -0.7329 -0.4039
B -0.3255 -1.8777 0.7111
O 0.6506 -2.8123 0.5625
C 2.0095 -0.1265 -0.7527
H -0.0676 0.4252 2.1013
C -0.1496 1.1520 1.2907
H 3.9721 -0.9062 -3.2084
C -3.1040 1.4954 1.0979
N -2.3662 0.3091 0.6711
H 3.0963 0.6991 0.6408
O -1.1965 -1.9598 1.7481
C 1.2373 1.5710 0.8392
H 0.6136 -3.4701 1.2603
H -2.8827 -0.1256 -0.0846
C 0.8293 -1.1249 -2.5225
H -3.0061 2.3288 0.3931
H -1.2351 -1.1060 -1.0894
H -0.6343 2.0422 1.6954
C -1.0096 0.5844 0.1702
N 2.1256 0.4631 0.4927
H -1.8328 -1.2223 1.6847
H -4.1572 1.2405 1.1900
H 1.1493 2.2743 0.0018
C 0.7829 -0.6095 -1.2373

Frequencies (harmonic, cm-1): 59, 71, 76, 108, 136, 164, 175, 219, 254, 268, 302, 315, 324, 352, 368, 436, 458, 480, 524, 548, 569, 603, 616, 652, 701, 759, 777, 808, 820, 835, 864, 912, 945, 952, 955, 994, 1003, 1012, 1026, 1073, 1105, 1131, 1148, 1156, 1161, 1180, 1194, 1203, 1222, 1243, 1260, 1283, 1310, 1332, 1352, 1358, 1362, 1401, 1406, 1416, 1440, 1450, 1464, 1465, 1490, 1496, 1500, 1512, 1528, 1532, 1620, 1633, 2938, 2968, 2986, 2994, 3044, 3094, 3100, 3101, 3137, 3149, 3188, 3499, 3516, 3564, 3854
Zero-point energy: 163.0 kcal/mol
Entropy at 298.15 K (vibrations below 60 cm^-1 counted as 60): 493.5 J/(mol K)
Rotational constants (GHz): 0.870, 0.399, 0.363